# Tautomers (calculated, gas phase, 298.15 K, from a machine-learned potential, ±0.6 kcal/mol)

tautomer A: tautomer B; ΔH (A to B) (kcal/mol); ΔG (A to B) (kcal/mol)
- O=C(C=C(O)O)Cc1ccccc1: O=C(O)CC(=O)Cc1ccccc1; -4.7; -5.8
- O=C(O)C=C(O)Cc1ccccc1: O=C(O)CC(=O)Cc1ccccc1; 2.6; 1.7
- O=C(O)CC(O)=Cc1ccccc1: O=C(O)CC(=O)Cc1ccccc1; -6.0; -6.6
- OC(O)=CC(O)=Cc1ccccc1: O=C(O)CC(=O)Cc1ccccc1; -23.2; -23.8